Tautomers (computed, isolated molecules, 298.15 K, ±0.5 kcal/mol):

{"tautomer_a": "CN(C)CNC(=O)CC(=O)OO", "tautomer_b": "CN(C)CN=C(O)C=C(O)OO", "delta_h_a_to_b_kcal_per_mol": 21.5, "delta_g_a_to_b_kcal_per_mol": 22.3}
{"tautomer_a": "CN(C)CNC(=O)CC(=O)OO", "tautomer_b": "CN(C)CN=C(O)CC(=O)OO", "delta_h_a_to_b_kcal_per_mol": 9.7, "delta_g_a_to_b_kcal_per_mol": 10.5}
{"tautomer_a": "CN(C)CNC(=O)CC(=O)OO", "tautomer_b": "CN(C)CNC(=O)C=C(O)OO", "delta_h_a_to_b_kcal_per_mol": 12.4, "delta_g_a_to_b_kcal_per_mol": 12.6}
{"tautomer_a": "CN(C)CNC(=O)CC(=O)OO", "tautomer_b": "CN(C)CNC(O)=CC(=O)OO", "delta_h_a_to_b_kcal_per_mol": 7.0, "delta_g_a_to_b_kcal_per_mol": 7.9}
{"tautomer_a": "CN(C)CNC(=O)CC(C)(C)C", "tautomer_b": "CN(C)CN=C(O)CC(C)(C)C", "delta_h_a_to_b_kcal_per_mol": 10.1, "delta_g_a_to_b_kcal_per_mol": 10.6}
{"tautomer_a": "CN(C)CNC(=O)CC(C)(C)C", "tautomer_b": "CN(C)CNC(O)=CC(C)(C)C", "delta_h_a_to_b_kcal_per_mol": 25.0, "delta_g_a_to_b_kcal_per_mol": 25.4}
{"tautomer_a": "CN(C)CNC(=O)CC(F)(F)F", "tautomer_b": "CN(C)CNC(O)=CC(F)(F)F", "delta_h_a_to_b_kcal_per_mol": 21.6, "delta_g_a_to_b_kcal_per_mol": 21.9}
{"tautomer_a": "CN(C)CNC(=O)CC(F)(F)F", "tautomer_b": "CN(C)CN=C(O)CC(F)(F)F", "delta_h_a_to_b_kcal_per_mol": 9.5, "delta_g_a_to_b_kcal_per_mol": 10.0}